Distorted molecules, calculated positions (Å) and forces (eV/Å, ±0.009). Atoms in the order of the SMILES, hydrogens last

C=C[C@@H](C=O)O/C=C\C#N

Energy above the relaxed shape: 6.804 eV

atom x y z Fx Fy Fz
C1 1.808 0.517 -2.051 3.615 -3.311 1.171
C2 1.727 0.439 -0.659 1.022 2.086 -7.712
C3 0.468 0.139 -0.270 3.713 -0.957 12.016
C4 0.757 -1.123 0.747 -1.956 -1.699 -8.379
O5 0.707 -1.039 1.859 0.311 1.862 9.390
O6 0.012 1.082 0.618 -2.968 3.770 2.378
C7 -1.324 1.239 1.153 1.826 -5.288 -2.770
C8 -2.282 0.106 0.970 -1.326 21.677 11.113
C9 -2.199 -0.887 0.345 0.589 -13.031 -7.628
N10 -2.216 -1.922 -0.172 0.231 -1.492 -1.018
H11 1.356 -0.331 -2.565 -1.391 0.869 -0.436
H12 2.861 0.462 -2.412 -0.582 1.202 -0.047
H13 2.454 0.951 -0.190 1.961 1.264 2.542
H14 -0.163 -0.108 -0.864 -7.144 -2.998 -7.646
H15 0.691 -2.144 0.381 0.660 -0.489 -1.516
H16 -1.350 2.195 1.696 -0.540 -0.886 -0.265
H17 -3.282 0.701 1.412 1.977 -2.579 -1.192

CC[C@@H](O)CC=O

Energy above the relaxed shape: 4.886 eV

atom x y z Fx Fy Fz
C1 -0.261 -2.363 0.026 0.971 -1.024 2.633
C2 -0.457 -0.952 -0.738 -3.940 -2.449 7.348
C3 0.048 0.142 0.352 -0.670 -2.214 -4.527
O4 1.419 -0.079 0.373 -6.785 -10.159 -17.724
C5 -0.251 1.385 -0.352 -0.292 4.813 -3.995
C6 0.284 2.729 0.226 0.643 -4.083 6.525
O7 0.901 2.438 1.377 -1.993 2.879 -4.918
H8 -0.611 -2.480 1.251 -0.009 0.662 -3.621
H9 0.812 -2.551 0.272 -0.414 0.490 -0.711
H10 -0.535 -3.294 -0.546 -0.313 1.158 0.565
H11 -1.612 -0.984 -0.845 2.091 0.862 -0.678
H12 0.178 -1.025 -1.501 1.910 0.385 -3.498
H13 -0.471 -0.038 1.256 -0.275 0.092 1.117
H14 1.651 0.261 1.006 7.866 10.343 18.978
H15 -1.286 1.495 -0.797 0.594 -0.093 1.254
H16 0.254 1.451 -1.395 -0.156 -0.880 1.333
H17 -0.054 3.761 -0.043 0.772 -0.779 -0.080

C=C[C@@H](N/C=C/CF)c1ccccc1

Energy above the relaxed shape: 4.181 eV

atom x y z Fx Fy Fz
C1 0.273 2.705 -2.299 -0.685 6.690 -8.824
C2 0.307 2.345 -1.158 1.932 -6.729 9.988
C3 0.392 0.796 -0.818 1.401 2.627 5.363
N4 1.789 0.362 -0.235 -2.034 9.026 -2.025
C5 2.096 -0.849 0.043 4.610 -4.416 -1.317
C6 1.425 -1.999 -0.293 -2.522 6.074 1.365
C7 1.954 -3.225 0.025 1.785 -2.022 1.909
F8 2.131 -3.942 -1.094 -0.130 -2.096 -2.127
C9 -0.722 0.572 0.244 -0.681 -0.908 -2.173
C10 -1.973 0.253 -0.396 0.862 0.573 5.105
C11 -3.054 0.016 0.494 0.811 -0.257 0.353
C12 -2.906 0.016 1.895 1.621 0.754 -1.778
C13 -1.624 0.378 2.375 -2.485 -0.658 7.293
C14 -0.552 0.644 1.669 0.717 0.213 -5.574
H15 0.247 3.792 -2.530 0.017 -0.737 0.097
H16 0.170 2.125 -3.135 -0.031 -1.714 -1.818
H17 0.426 2.934 -0.286 -0.139 0.778 0.556
H18 0.273 0.217 -1.625 -0.858 -2.056 -3.139
H19 2.469 1.220 -0.472 -1.473 -3.398 1.211
H20 3.221 -0.980 0.233 -1.531 0.252 0.099
H21 0.385 -1.683 -0.213 -0.594 -1.305 -0.824
H22 1.426 -3.794 0.769 -0.485 -0.527 0.091
H23 2.958 -3.089 0.381 0.615 0.173 0.711
H24 -2.084 0.290 -1.422 -0.170 -0.145 -1.879
H25 -4.002 -0.263 0.120 -0.856 -0.102 -0.520
H26 -3.750 -0.195 2.516 -0.069 -0.060 0.384
H27 -1.436 0.439 3.650 -0.858 -0.241 -3.738
H28 0.411 0.935 1.937 1.233 0.214 1.214

N/C=C\[C@@H](C=O)C1CCC1

Energy above the relaxed shape: 0.474 eV

atom x y z Fx Fy Fz
N1 -2.594 -0.496 -2.100 0.025 -0.011 0.014
C2 -2.678 0.139 -0.878 0.037 0.001 0.001
C3 -1.633 0.438 -0.088 -0.015 -0.007 -0.006
C4 -0.208 0.135 -0.483 0.010 0.193 0.165
C5 0.114 1.082 -1.609 0.715 2.681 0.098
O6 0.036 0.794 -2.783 0.086 0.344 0.695
C7 0.752 0.300 0.676 0.035 0.017 -0.003
C8 2.223 -0.142 0.496 -0.034 0.003 0.001
C9 2.191 -0.668 1.947 0.016 -0.009 0.018
C10 0.649 -0.690 1.858 -0.032 -0.032 -0.009
H11 -1.731 -0.375 -2.611 -0.027 -0.003 -0.004
H12 -3.409 -0.425 -2.681 -0.014 0.002 -0.015
H13 -3.683 0.347 -0.539 -0.012 0.001 0.011
H14 -1.817 0.915 0.864 0.009 0.000 -0.012
H15 -0.139 -0.884 -0.882 0.014 0.053 -0.035
H16 0.422 2.319 -1.242 -0.819 -3.239 -0.886
H17 0.710 1.328 1.047 -0.008 -0.013 -0.026
H18 2.959 0.616 0.238 0.004 0.009 -0.006
H19 2.289 -0.962 -0.220 0.007 -0.007 -0.005
H20 2.534 0.090 2.649 -0.002 0.002 -0.002
H21 2.701 -1.605 2.159 -0.008 0.006 -0.003
H22 0.284 -1.658 1.510 0.012 0.010 0.012
H23 0.077 -0.388 2.732 0.001 -0.001 -0.007

Br/C=C/C=C\C1CCC1

Energy above the relaxed shape: 1.591 eV

atom x y z Fx Fy Fz
Br1 2.643 0.254 4.440 -0.519 0.509 -1.059
C2 2.037 1.253 2.870 0.166 -0.080 -0.264
C3 1.309 0.684 1.846 2.761 3.053 3.302
C4 0.988 1.445 0.721 -0.009 1.955 -0.962
C5 0.254 1.031 -0.295 -1.146 -0.877 -2.229
C6 -0.371 -0.356 -0.408 -0.250 6.368 -7.854
C7 -0.156 -1.057 -1.827 0.152 -0.408 0.279
C8 -1.635 -1.557 -1.729 1.163 1.103 -1.859
C9 -1.809 -0.369 -0.814 -4.782 -0.403 2.396
H10 2.449 2.291 2.908 -0.652 -1.104 -0.187
H11 1.115 -0.296 1.982 -1.004 -3.043 -0.006
H12 1.330 2.484 0.655 0.136 -0.414 0.340
H13 0.098 1.707 -1.203 0.107 -0.942 1.445
H14 -0.114 -0.941 0.282 1.605 -4.670 5.643
H15 -0.140 -0.345 -2.643 0.385 0.403 0.102
H16 0.688 -1.746 -1.921 -0.239 -0.056 -0.059
H17 -1.653 -2.483 -1.271 -0.307 -1.794 1.176
H18 -2.206 -1.608 -2.671 0.231 0.141 0.476
H19 -2.526 -0.620 0.119 1.101 1.030 -2.070
H20 -2.251 0.480 -1.446 1.101 -0.770 1.388

[SiH3]c1ccnc(-c2cccs2)n1

Energy above the relaxed shape: 1.916 eV

atom x y z Fx Fy Fz
Si1 -3.535 0.202 -0.912 0.029 -0.032 -0.010
C2 -1.748 -0.370 -1.023 -0.082 0.131 0.124
C3 -1.268 -1.268 -1.973 -0.042 -0.048 -0.065
C4 0.084 -1.588 -1.919 0.029 0.110 0.150
N5 0.909 -1.074 -1.013 0.402 -0.083 0.031
C6 0.360 -0.216 -0.138 -4.096 -1.790 -3.538
C7 0.978 0.410 0.832 12.101 0.538 4.554
C8 2.593 0.143 1.018 -3.498 1.074 0.210
C9 3.141 0.877 2.097 -0.555 -0.926 -1.329
C10 2.198 1.638 2.735 -0.677 -0.060 -0.283
S11 0.648 1.471 2.034 -1.401 1.477 1.370
N12 -0.923 0.157 -0.101 -1.851 -0.400 -1.093
H13 -3.586 1.664 -1.078 -0.009 0.013 0.002
H14 -4.304 -0.454 -1.987 -0.015 0.001 -0.003
H15 -4.085 -0.175 0.401 -0.005 0.005 -0.002
H16 -1.915 -1.700 -2.720 0.001 -0.007 -0.008
H17 0.522 -2.282 -2.626 0.021 0.013 0.017
H18 3.143 -0.523 0.372 -0.183 -0.024 -0.087
H19 4.179 0.846 2.388 0.013 -0.039 -0.039
H20 2.337 2.288 3.582 -0.179 0.048 -0.002

CS/C=N\C[SiH3]

Energy above the relaxed shape: 1.212 eV

atom x y z Fx Fy Fz
C1 -0.387 -2.095 -2.106 4.181 -2.774 2.500
S2 -0.703 -1.171 -0.580 0.048 -0.112 -0.325
C3 -0.044 0.418 -1.041 1.005 -1.809 -2.260
N4 0.028 1.421 -0.309 -0.298 0.628 1.654
C5 -0.535 1.260 1.054 -2.444 4.205 -1.208
Si6 0.713 1.089 2.325 4.244 -1.350 -2.021
H7 -0.740 -3.158 -1.973 0.158 1.354 -0.169
H8 0.777 -2.174 -2.374 -2.278 0.127 1.027
H9 -0.756 -1.633 -2.905 -2.143 1.669 -3.117
H10 0.454 0.411 -2.074 -0.853 0.185 1.373
H11 -1.107 2.320 1.248 1.369 -2.206 -0.232
H12 -1.364 0.583 1.150 -0.267 -0.809 -0.196
H13 0.250 0.928 3.600 -1.071 -0.048 2.295
H14 1.806 2.135 2.201 -0.788 -0.215 0.217
H15 1.530 -0.229 1.957 -0.864 1.157 0.462

N#Cc1ccc(/N=C/C=C/C(F)(F)F)cc1

Energy above the relaxed shape: 0.554 eV

atom x y z Fx Fy Fz
N1 3.444 1.492 -5.091 1.894 1.045 -3.720
C2 2.943 1.198 -4.128 -2.013 -0.957 3.923
C3 2.311 0.874 -2.880 0.177 -0.636 1.051
C4 2.144 -0.500 -2.503 0.548 2.052 -2.322
C5 1.541 -0.813 -1.349 -0.954 -1.994 2.342
C6 1.127 0.161 -0.436 -0.181 0.591 0.434
N7 0.565 -0.190 0.849 -0.856 -0.086 -1.147
C8 -0.728 -0.288 0.895 1.333 0.628 -0.807
C9 -1.365 -0.634 2.137 2.982 0.132 0.150
C10 -2.638 -0.699 2.248 -3.808 -1.018 1.087
C11 -3.404 -1.114 3.484 2.517 1.605 2.019
F12 -4.093 -2.195 3.369 -0.899 -1.209 -0.578
F13 -4.223 -0.123 3.879 0.107 -0.302 -0.215
F14 -2.523 -1.334 4.558 -0.997 0.364 -1.373
C15 1.342 1.504 -0.762 -0.242 0.907 1.005
C16 1.957 1.879 -1.952 -0.206 -1.364 -0.777
H17 2.435 -1.246 -3.219 0.097 -0.260 -0.022
H18 1.386 -1.884 -1.079 0.151 0.988 -0.235
H19 -1.370 -0.061 0.027 0.255 -0.182 0.211
H20 -0.697 -0.815 2.956 0.123 -0.118 0.361
H21 -3.307 -0.554 1.436 -0.349 0.289 -0.787
H22 1.041 2.310 -0.049 0.271 -0.913 -0.604
H23 2.109 2.905 -2.208 0.053 0.438 0.004